# Reaction enthalpies from bond strengths (computed, isolated molecules, 298.15 K, bond dissociation enthalpies in kcal/mol, machine-learned potential, ±0.6 kcal/mol)

C=CC=C(C(=O)CCO)c1ccc(N)cc1 + hydrogen chloride, Cl → C=CC=C(C(=O)C(Cl)CO)c1ccc(N)cc1 + hydrogen, [H][H]; broken C-H in C=CC=C(C(=O)CCO)c1ccc(N)cc1 92.6, Cl-H in hydrogen chloride, Cl 103.0; formed C-Cl in C=CC=C(C(=O)C(Cl)CO)c1ccc(N)cc1 73.9, H-H in hydrogen, [H][H] 104.1; ΔH 195.6 - 178.0 = 17.6 kcal/mol